Computed deprotonation enthalpies (isolated molecules, 298.15 K, ±0.02 eV):

C=CCC(C)C(=O)N=[N+]=[N-]

ion formed: atom | deprotonation enthalpy (eV)
C=CC[C-](C)C(=O)N=[N+]=[N-]: C | 15.367

CSC1CCCC(O)C1

CSC1CCCC([O-])C1: O | 16.009

CNCC1CC1

C[N-]CC1CC1: N | 16.922